## Calculated enthalpies of isomers (isolated molecules, 298.15 K)

### C19H32NO2PS (±0.015 eV)

isomer: ΔH relative to the lowest isomer listed (eV)
- C#C[C@H]1CC[C@H]([C@@H](C[C@H]2C[C@@H](P(C)C)C[C@@H](SC)N2)C(=O)OC)C1: 0.000
- C#C[C@H]1CC[C@H]([C@@H](C[C@H]2C[C@H](P(C)C)C[C@H](SC)N2)C(=O)OC)C1: 0.121
- C#C[C@H]1CC[C@H]([C@H](C[C@@H]2C[C@@H](P(C)C)C[C@H](SC)N2)C(=O)OC)C1: 0.142
- C#C[C@H]1CC[C@H]([C@@H](C[C@@H]2C[C@@H](P(C)C)C[C@H](SC)N2)C(=O)OC)C1: 0.309

### C14H11N7OS (±0.04 eV)

- Cc1nc(NC(=O)c2c(CN)cnnc2C#N)cc2ncsc12: 0.000
- CCc1nccc2c(NC(=O)NC#Cc3nnsn3)ccnc12: 1.079